**Conformers of CCc1cnc(C(=O)O)nc1 (computed, gas phase, atoms numbered as in the SMILES, hydrogens last, from a machine-learned potential, ±0.1 kcal/mol)**

conformer: shape | relative energy (kcal/mol)
- 1: C1-C2-C3-C4 -90°; N5-C6-C7-O8 180°; C6-C7-O9-H18 0°; hydrogen bond O9-H···N5 1.98 Å | 0.00
- 2: C1-C2-C3-C4 0°; N5-C6-C7-O8 0°; C6-C7-O9-H18 0°; hydrogen bond O9-H···N10 1.98 Å | 0.81
- 3: C1-C2-C3-C4 -89°; N5-C6-C7-O8 -1°; C6-C7-O9-H18 -180° | 2.67